# Effects of one substituent, calculated (isolated molecules, 298.15 K, from a machine-learned potential, ±0.02 eV)

## Bond dissociation enthalpy

substituent,molecule,product,bond dissociation enthalpy (eV)
4-chlorophenyl,OC(Cl)CCc1ccc(Cl)cc1,[CH2]C(O)Cl + [CH2]c1ccc(Cl)cc1,3.406
chloro,OC(Cl)CCCl,[CH2]C(O)Cl + [CH2]Cl,3.872
H,CCC(O)Cl,[CH3] + [CH2]C(O)Cl,3.926
carboxymethyl,O=C(O)CCCC(O)Cl,[CH2]CC(=O)O + [CH2]C(O)Cl,3.936
2-oxopropyl,CC(=O)CCCC(O)Cl,[CH2]CC(C)=O + [CH2]C(O)Cl,3.937
fluoromethyl,OC(Cl)CCCF,[CH2]C(O)Cl + [CH2]CF,3.942

substituent,molecule,product,bond dissociation enthalpy (eV)
dimethylamino,CN(C)c1ccc(Cl)[nH]1,CN(C)c1c[c]c(Cl)[nH]1 + [H],5.212
cyclopropyl,Clc1ccc(C2CC2)[nH]1,Clc1[c]cc(C2CC2)[nH]1 + [H],5.225
ethyl,CCc1ccc(Cl)[nH]1,CCc1c[c]c(Cl)[nH]1 + [H],5.228
bromo,Clc1ccc(Br)[nH]1,Clc1[c]cc(Br)[nH]1 + [H],5.235
phenyl,Clc1ccc(-c2ccccc2)[nH]1,Clc1[c]cc(-c2ccccc2)[nH]1 + [H],5.235
acetamido,CC(=O)Nc1ccc(Cl)[nH]1,CC(=O)Nc1c[c]c(Cl)[nH]1 + [H],5.239
acetoxy,CC(=O)Oc1ccc(Cl)[nH]1,CC(=O)Oc1c[c]c(Cl)[nH]1 + [H],5.241
cyano,N#Cc1ccc(Cl)[nH]1,N#Cc1c[c]c(Cl)[nH]1 + [H],5.267

## Hydrolysis of the C(=O)-N bond with O

substituent,molecule,product,reaction enthalpy (eV)
cyclopropyl,CN(C)c1cccc(NC(=O)CC2CC2)c1,CN(C)c1cccc(N)c1 + O=C(O)CC1CC1,0.161
amino,CN(C)c1cccc(NC(=O)CN)c1,CN(C)c1cccc(N)c1 + NCC(=O)O,0.215
acetyl,CC(=O)CC(=O)Nc1cccc(N(C)C)c1,CC(=O)CC(=O)O + CN(C)c1cccc(N)c1,0.247
mercapto,CN(C)c1cccc(NC(=O)CS)c1,CN(C)c1cccc(N)c1 + O=C(O)CS,0.249
methoxycarbonyl,COC(=O)CC(=O)Nc1cccc(N(C)C)c1,CN(C)c1cccc(N)c1 + COC(=O)CC(=O)O,0.258
dimethylamino,CN(C)CC(=O)Nc1cccc(N(C)C)c1,CN(C)CC(=O)O + CN(C)c1cccc(N)c1,0.267
cyano,CN(C)c1cccc(NC(=O)CC#N)c1,CN(C)c1cccc(N)c1 + N#CCC(=O)O,0.288
chloro,CN(C)c1cccc(NC(=O)CCl)c1,CN(C)c1cccc(N)c1 + O=C(O)CCl,0.303